Bond lengths and angles of FCCOCOC(F)(F)F (calculated, gas phase, atoms numbered as in the SMILES, hydrogens last)

| bond | length (Å) |
| --- | --- |
| F1-C2 | 1.384 |
| C2-C3 | 1.499 |
| C3-O4 | 1.420 |
| O4-C5 | 1.374 |
| C5-O6 | 1.437 |
| O6-C7 | 1.344 |
| C7-F8 | 1.335 |
| C7-F9 | 1.335 |
| C7-F10 | 1.323 |
| C2-H11 | 1.089 |
| C2-H12 | 1.089 |
| C3-H13 | 1.092 |
| C3-H14 | 1.094 |
| C5-H15 | 1.085 |
| C5-H16 | 1.089 |

| angle | value (degrees) |
| --- | --- |
| F1-C2-C3 | 110.1 |
| C2-C3-O4 | 108.3 |
| C3-O4-C5 | 113.8 |
| O4-C5-O6 | 113.3 |
| C5-O6-C7 | 117.1 |
| O6-C7-F8 | 112.7 |
| O6-C7-F9 | 112.7 |
| O6-C7-F10 | 108.0 |
| F8-C7-F9 | 107.0 |
| F8-C7-F10 | 107.8 |
| F9-C7-F10 | 108.4 |